Bond dissociation enthalpy by substituent, computed (gas phase, 298.15 K, machine-learned potential, ±0.02 eV)

substituent	molecule	product	bond dissociation enthalpy (eV)
acetyl	CC(=O)N1CCN(N(C)C)CC1	CC(=O)N1C[CH]N(N(C)C)CC1 + [H]	4.027
amino	CN(C)N1CCN(N)CC1	CN(C)N1[CH]CN(N)CC1 + [H]	4.031
chloro	CN(C)N1CCN(Cl)CC1	CN(C)N1[CH]CN(Cl)CC1 + [H]	4.034
benzyl	CN(C)N1CCN(Cc2ccccc2)CC1	CN(C)N1[CH]CN(Cc2ccccc2)CC1 + [H]	4.037
bromo	CN(C)N1CCN(Br)CC1	CN(C)N1[CH]CN(Br)CC1 + [H]	4.037
fluoro	CN(C)N1CCN(F)CC1	CN(C)N1[CH]CN(F)CC1 + [H]	4.041
tert-butyl	CN(C)N1CCN(C(C)(C)C)CC1	CN(C)N1[CH]CN(C(C)(C)C)CC1 + [H]	4.042
nitro	CN(C)N1CCN([N+](=O)[O-])CC1	CN(C)N1[CH]CN([N+](=O)[O-])CC1 + [H]	4.043
acetoxy	CC(=O)ON1CCN(N(C)C)CC1	CC(=O)ON1C[CH]N(N(C)C)CC1 + [H]	4.047
phenyl	CN(C)N1CCN(c2ccccc2)CC1	CN(C)N1[CH]CN(c2ccccc2)CC1 + [H]	4.047
cyclopropyl	CN(C)N1CCN(C2CC2)CC1	CN(C)N1[CH]CN(C2CC2)CC1 + [H]	4.111
methylsulfonyl	CN(C)N1CCN(S(C)(=O)=O)CC1	CN(C)N1[CH]CN(S(C)(=O)=O)CC1 + [H]	4.112

substituent	molecule	product	bond dissociation enthalpy (eV)
trifluoromethoxy	FC(F)(F)Oc1cccc(CCl)c1	[CH2]c1cccc(OC(F)(F)F)c1 + [Cl]	3.085
bromo	ClCc1cccc(Br)c1	[Cl] + [CH2]c1cccc(Br)c1	3.089
propargyl	C#CCc1cccc(CCl)c1	C#CCc1cccc([CH2])c1 + [Cl]	3.090
methylthio	CSc1cccc(CCl)c1	[CH2]c1cccc(SC)c1 + [Cl]	3.094
cyanomethyl	N#CCc1cccc(CCl)c1	[CH2]c1cccc(CC#N)c1 + [Cl]	3.098
2-oxopropyl	CC(=O)Cc1cccc(CCl)c1	[CH2]c1cccc(CC(C)=O)c1 + [Cl]	3.102
4-(trifluoromethyl)phenyl	FC(F)(F)c1ccc(-c2cccc(CCl)c2)cc1	[CH2]c1cccc(-c2ccc(C(F)(F)F)cc2)c1 + [Cl]	3.106
dihydroxyboryl	OB(O)c1cccc(CCl)c1	[CH2]c1cccc(B(O)O)c1 + [Cl]	3.107
aminomethyl	NCc1cccc(CCl)c1	[CH2]c1cccc(CN)c1 + [Cl]	3.110
hydroxymethyl	OCc1cccc(CCl)c1	[CH2]c1cccc(CO)c1 + [Cl]	3.110
ethyl	CCc1cccc(CCl)c1	[CH2]c1cccc(CC)c1 + [Cl]	3.110
phenoxy	ClCc1cccc(Oc2ccccc2)c1	[Cl] + [CH2]c1cccc(Oc2ccccc2)c1	3.110

substituent	molecule	product	bond dissociation enthalpy (eV)
ethyl	CCCOC(=O)NCC(C)(C)C	CCCO[C]=O + CC(C)(C)C[NH]	4.399
methoxy	COCOC(=O)NCC(C)(C)C	COCO[C]=O + CC(C)(C)C[NH]	4.399
isopropyl	CC(C)COC(=O)NCC(C)(C)C	CC(C)CO[C]=O + CC(C)(C)C[NH]	4.408
benzyl	CC(C)(C)CNC(=O)OCCc1ccccc1	CC(C)(C)C[NH] + O=[C]OCCc1ccccc1	4.427
amino	CC(C)(C)CNC(=O)OCN	CC(C)(C)C[NH] + NCO[C]=O	4.438
methylthio	CSCOC(=O)NCC(C)(C)C	CSCO[C]=O + CC(C)(C)C[NH]	4.444
ethynyl	C#CCOC(=O)NCC(C)(C)C	C#CCO[C]=O + CC(C)(C)C[NH]	4.445
hydroxymethyl	CC(C)(C)CNC(=O)OCCO	CC(C)(C)C[NH] + O=[C]OCCO	4.471
mercapto	CC(C)(C)CNC(=O)OCS	CC(C)(C)C[NH] + O=[C]OCS	4.476
methoxycarbonyl	COC(=O)COC(=O)NCC(C)(C)C	COC(=O)CO[C]=O + CC(C)(C)C[NH]	4.496
hydroxy	CC(C)(C)CNC(=O)OCO	CC(C)(C)C[NH] + O=[C]OCO	4.505
bromo	CC(C)(C)CNC(=O)OCBr	CC(C)(C)C[NH] + O=[C]OCBr	4.509